Isomers (computed, isolated molecules, 298.15 K)

**C6H7NO2 (±0.018 eV)**

isomer	relative enthalpy (eV)
N#C[C@H]1CC[C@@H]1C(=O)O	0.000
CCC(=O)/C=C(\O)C#N	0.181
N#CCC(=C=O)CCO	1.062
C#C[C@H]1N[C@@H]1CC(=O)O	1.890
C/[N+]([O-])=C/c1ccco1	2.198

**C6H7N3O2 (±0.02 eV)**

isomer	relative enthalpy (eV)
CC(=O)Nc1nc(C=O)c[nH]1	0.000
CC(=O)c1cc(C(N)=O)n[nH]1	0.214
COc1cnc(C(N)=O)cn1	0.383
CC(=O)Nc1ccc(O)nn1	0.752
CC(=O)O[C@](N)(C#N)CC#N	0.909
NC(=O)c1ccncc1NO	1.704
C=CN(C(C)=O)c1ncno1	2.187
CC(=O)/C(=N/O)c1cc[nH]n1	2.592
CCc1ccnc([N+](=O)[O-])n1	3.477
NCc1cnccc1[N+](=O)[O-]	3.647
O=[N+]([O-])c1nc(C2CC2)c[nH]1	4.278
C=CCc1cc([N+](=O)[O-])n[nH]1	4.472

**C4H9NO2 (±0.014 eV)**

isomer	relative enthalpy (eV)
N=C(O)CCCO	0.000
CCCCON=O	2.522

**C10H9FN2O3 (±0.011 eV)**

isomer	relative enthalpy (eV)
O=C1N[C@H](CF)[C@H]1c1ccc([N+](=O)[O-])cc1	0.000
O=C1N[C@H](CF)[C@@H]1c1ccc([N+](=O)[O-])cc1	0.008

**C11H22BF3N4O5 (±0.015 eV)**

isomer	relative enthalpy (eV)
COC(=O)N(N)[C@H]1C[C@@H](B(O)O)O[C@H](N(C)C)[C@@H](C(F)(F)F)CN1	0.000
COC(=O)N(N)[C@H]1C[C@H](B(O)O)O[C@@H](N(C)C)[C@H](C(F)(F)F)CN1	0.068
COC(=O)N(N)[C@H]1C[C@@H](B(O)O)O[C@H](N(C)C)[C@H](C(F)(F)F)CN1	0.244
COC(=O)N(N)[C@H]1C[C@H](B(O)O)O[C@@H](N(C)C)[C@@H](C(F)(F)F)CN1	0.277

**C8H12O (±0.008 eV)**

isomer	relative enthalpy (eV)
C=CC/C=C/C=C/OC	0.000
C=CC/C=C\C=C\OC	0.042
C=CC/C=C/C=C\OC	0.060
C=CC/C=C\C=C/OC	0.105